Geometry, computed (isolated molecules, Å, at the energy minimum)

37
C15H21N
H 2.98 -1.01 -0.62
H 0.17 1.86 -2.20
C 0.44 0.82 2.48
H 1.70 0.67 4.21
H 0.25 -3.57 -3.03
H -1.78 -0.92 -0.53
H 1.05 0.81 -3.31
H 2.77 -0.88 -2.36
H -0.94 -2.45 3.79
C -2.52 1.35 0.70
N 0.42 -0.94 4.11
H 0.60 -1.32 -0.16
H 3.55 0.43 -1.47
H -2.18 3.39 0.30
C 1.40 0.35 -1.22
C 1.10 1.33 -2.35
C 2.76 -0.32 -1.43
H 1.90 2.07 -2.42
H 0.70 -3.43 -1.24
C 0.90 0.21 3.64
H -0.16 -1.18 -3.13
H -0.49 1.73 0.26
C 0.30 -0.71 -1.02
C -1.11 0.86 0.48
C -2.89 2.62 0.57
H -1.45 0.43 -1.59
C 0.16 -1.63 -2.20
H 0.87 1.76 2.15
C -1.08 -0.10 -0.71
C -1.08 -0.98 2.23
C -0.57 0.22 1.74
H -3.25 0.60 0.97
C -0.56 -1.51 3.40
H -1.87 -1.51 1.71
H -3.92 2.93 0.72
C 0.38 -2.94 -2.16
H 1.46 0.92 -0.29

Structure: C=C[C@H](C[C@@H](C=C)C(C)C)c1ccncc1

45
C15H22N6O2
H -2.36 -3.80 -1.04
H 1.86 0.62 -3.50
O 1.57 -0.79 1.61
H -0.81 0.76 -1.44
H -1.48 -2.06 -3.73
H 1.98 0.60 -0.05
H -2.54 -2.97 0.51
H 2.69 2.64 0.51
C -0.04 1.58 4.67
H 0.25 -2.17 -3.41
N 1.24 -1.49 -1.10
C 0.44 0.68 3.73
C -0.95 -1.40 -1.77
H -1.71 1.37 1.19
C -1.11 2.40 4.36
C 1.12 -0.21 -1.83
H -0.32 -3.31 0.69
H 0.44 1.65 5.64
H -0.57 0.29 -3.13
N -0.54 -3.07 -0.26
H -0.84 -3.36 -2.70
H 1.29 0.04 3.94
O 1.23 2.52 -2.43
C 2.17 3.13 -0.31
C -0.17 0.57 2.48
H 1.94 -1.45 -0.37
N 1.83 -0.31 -3.09
H -2.54 2.97 2.86
H -1.48 3.11 5.09
C -2.01 -2.96 -0.44
N 1.67 0.85 -0.97
C -0.41 -0.01 -2.10
H -1.39 -0.55 0.55
C -0.07 -1.75 -0.58
H 2.83 3.84 -0.80
H -2.98 -1.75 -1.82
C -0.73 -2.32 -2.97
H 2.78 -0.61 -2.91
C 0.40 -0.41 1.51
N -2.25 -1.65 -1.13
C -1.72 2.32 3.11
C -1.25 1.40 2.17
C 1.65 2.16 -1.34
N -0.42 -0.81 0.53
H 1.32 3.69 0.09

Structure: CC(=O)N[C@]1(N)C[C@]2(C)NCN[C@@]2(NC(=O)c2ccccc2)N1